Bond dissociation enthalpies (computed, isolated molecules, 298.15 K, some bonds left out, ±2 kJ/mol)

CS(=O)(=O)C1CCCC(CO)N1

bond: radicals formed; bond dissociation enthalpy (kJ/mol)
O-H: CS(=O)(=O)C1CCCC(C[O])N1 + [H] (hydrogen atom); 442.2
C-H: [CH2]S(=O)(=O)C1CCCC(CO)N1 + [H] (hydrogen atom); 436.6
C-H: CS(=O)(=O)C1CC[CH]C(CO)N1 + [H] (hydrogen atom); 419.3
C-H: CS(=O)(=O)C1[CH]CCC(CO)N1 + [H] (hydrogen atom); 418.5
C-H: CS(=O)(=O)C1C[CH]CC(CO)N1 + [H] (hydrogen atom); 414.3
N-H: CS(=O)(=O)C1CCCC(CO)[N]1 + [H] (hydrogen atom); 404.3
C-O: [CH2]C1CCCC(S(C)(=O)=O)N1 + [OH] (hydroxyl radical); 399.4
C-H: CS(=O)(=O)C1CCCC([CH]O)N1 + [H] (hydrogen atom); 394.8
C-H: CS(=O)(=O)C1CCC[C](CO)N1 + [H] (hydrogen atom); 386.9
C-H: CS(=O)(=O)[C]1CCCC(CO)N1 + [H] (hydrogen atom); 367.2
C-C: CS(=O)(=O)C1CCC[CH]N1 + [CH2]O; 342.9
C-S: [CH3] (methyl radical) + O=[S](=O)C1CCCC(CO)N1; 284.5
C-S: C[S](=O)=O + OCC1CCC[CH]N1; 278.5

CC(=O)OCOc1cccc(Br)c1

C-H: CC(=O)OCOc1cc[c]c(Br)c1 + [H] (hydrogen atom); 481.2
C-H: CC(=O)OCOc1[c]c(Br)ccc1 + [H] (hydrogen atom); 478.4
C-H: CC(=O)OCOc1[c]ccc(Br)c1 + [H] (hydrogen atom); 476.5
C-H: CC(=O)OCOc1c[c]cc(Br)c1 + [H] (hydrogen atom); 472.4
C-O: CC(=O)OC[O] + Brc1c[c]ccc1; 417.3
C-H: CC(=O)O[CH]Oc1cccc(Br)c1 + [H] (hydrogen atom); 416.2
C-H: [CH2]C(=O)OCOc1cccc(Br)c1 + [H] (hydrogen atom); 412.8
C-O: C[C]=O (acetyl radical) + [O]COc1cccc(Br)c1; 407.7
C-C: [CH3] (methyl radical) + O=[C]OCOc1cccc(Br)c1; 395.8
C-O: CC([O])=O + [CH2]Oc1cccc(Br)c1; 375.4
C-Br: CC(=O)OCOc1c[c]ccc1 + [Br] (bromine atom); 343.0
C-O: [CH2]OC(C)=O + [O]c1cccc(Br)c1; 293.2

O=C(OO)C1CC(F)CO1

C-F: O=C(OO)C1C[CH]CO1 + [F] (fluorine atom); 469.3
C-H: O=C(OO)C1C[C](F)CO1 + [H] (hydrogen atom); 423.3
C-H: O=C(OO)C1[CH]C(F)CO1 + [H] (hydrogen atom); 418.5
O-H: [O]OC(=O)C1CC(F)CO1 + [H] (hydrogen atom); 404.7
C-H: O=C(OO)C1CC(F)[CH]O1 + [H] (hydrogen atom); 394.3
C-H: O=C(OO)[C]1CC(F)CO1 + [H] (hydrogen atom); 352.8
C-O: O=[C]C1CC(F)CO1 + [O]O; 339.9
O-O: [O]C(=O)C1CC(F)CO1 + [OH] (hydroxyl radical); 192.1

CC(C)C(C)C(=O)NCS(C)(=O)=O

N-H: CC(C)C(C)C(=O)[N]CS(C)(=O)=O + [H] (hydrogen atom); 464.4
C-H: [CH2]S(=O)(=O)CNC(=O)C(C)C(C)C + [H] (hydrogen atom); 435.7
C-H: [CH2]C(C(=O)NCS(C)(=O)=O)C(C)C + [H] (hydrogen atom); 424.5
C-H: [CH2]C(C)C(C)C(=O)NCS(C)(=O)=O + [H] (hydrogen atom); 424.4
C-N: CC(C)C(C)C([NH])=O + [CH2]S(C)(=O)=O; 420.1
C-N: CC(C)C(C)[C]=O + CS(=O)(=O)C[NH]; 412.9
C-H: C[C](C)C(C)C(=O)NCS(C)(=O)=O + [H] (hydrogen atom); 401.3
C-H: CC(C)C(C)C(=O)N[CH]S(C)(=O)=O + [H] (hydrogen atom); 393.9
C-H: C[C](C(=O)NCS(C)(=O)=O)C(C)C + [H] (hydrogen atom); 386.0
C-C: C[CH]C(C)C + CS(=O)(=O)CN[C]=O; 372.8
C-C: [CH3] (methyl radical) + C[CH]C(C)C(=O)NCS(C)(=O)=O; 368.6
C-C: CC(C)[CH]C(=O)NCS(C)(=O)=O + [CH3] (methyl radical); 348.4
C-C: C[CH]C (isopropyl radical) + C[CH]C(=O)NCS(C)(=O)=O; 337.7
C-S: CC(C)C(C)C(=O)NC[S](=O)=O + [CH3] (methyl radical); 301.6
C-S: [CH2]NC(=O)C(C)C(C)C + C[S](=O)=O; 278.7

CC(C)(C)COCOCC1CO1

C-H: CC(C)(C)COCOCC1[CH]O1 + [H] (hydrogen atom); 433.6
C-H: [CH2]C(C)(C)COCOCC1CO1 + [H] (hydrogen atom); 430.4
C-H: CC(C)(C)COCOC[C]1CO1 + [H] (hydrogen atom); 430.4
C-H: CC(C)(C)CO[CH]OCC1CO1 + [H] (hydrogen atom); 408.6
C-H: CC(C)(C)[CH]OCOCC1CO1 + [H] (hydrogen atom); 405.2
C-C: [CH2]OCOCC(C)(C)C + [CH]1CO1; 390.2
C-H: CC(C)(C)COCO[CH]C1CO1 + [H] (hydrogen atom); 388.8
C-O: [CH2]OCC(C)(C)C + [O]CC1CO1; 375.3
C-C: [CH3] (methyl radical) + C[C](C)COCOCC1CO1; 372.1
C-O: CC(C)(C)C[O] + [CH2]OCC1CO1; 371.6
C-O: [CH2]C(C)(C)C + [O]COCC1CO1; 360.8
C-C: C[C](C)C (tert-butyl radical) + [CH2]OCOCC1CO1; 360.4
C-O: CC(C)(C)COC[O] + [CH2]C1CO1; 345.6

CC(C)C=CC[N+](=O)[O-]

C-H: CC(C)C=[C]C[N+](=O)[O-] + [H] (hydrogen atom); 463.7
C-H: CC(C)[C]=CC[N+](=O)[O-] + [H] (hydrogen atom); 455.0
C-H: [CH2]C(C)C=CC[N+](=O)[O-] + [H] (hydrogen atom); 427.3
C-C: [CH]=CC(C)C + [CH2][N+](=O)[O-]; 424.2
C-C: C[CH]C (isopropyl radical) + [CH]=CC[N+](=O)[O-]; 421.7
C-H: CC(C)C=C[CH][N+](=O)[O-] + [H] (hydrogen atom); 348.9
C-H: C[C](C)C=CC[N+](=O)[O-] + [H] (hydrogen atom); 346.1
C-C: [CH3] (methyl radical) + C[CH]C=CC[N+](=O)[O-]; 312.1
C-N: [CH2]C=CC(C)C + O=[N+][O-]; 196.1